## Conformers, computed (isolated molecules, atoms numbered as in the SMILES, hydrogens last, from a machine-learned potential, ±0.1 kcal/mol)

### CS(=O)(=O)c1cc(NN)cnn1

conformer  shape                                                   energy above the lowest (kcal/mol)
1          C1-S2-C5-C6 147°; C6-C7-N8-N9 -14°; C7-N8-N9-H18 76°    0.00
2          C1-S2-C5-C6 146°; C6-C7-N8-N9 16°; C7-N8-N9-H18 -140°   0.57
3          C1-S2-C5-C6 147°; C6-C7-N8-N9 -15°; C7-N8-N9-H18 139°   0.66
4          C1-S2-C5-C6 -144°; C6-C7-N8-N9 164°; C7-N8-N9-H18 138°  0.82
5          C1-S2-C5-C6 142°; C6-C7-N8-N9 -164°; C7-N8-N9-H18 43°   1.01

### CC(=O)NCOc1cccc(N)c1

conformer  shape                                                                                           energy above the lowest (kcal/mol)
1          C1-C2-N4-C5 -178°; C2-N4-C5-O6 121°; N4-C5-O6-C7 -73°; C5-O6-C7-C8 176°; C10-C11-N12-H23 29°    0.00
2          C1-C2-N4-C5 -175°; C2-N4-C5-O6 117°; N4-C5-O6-C7 -75°; C5-O6-C7-C8 174°; C10-C11-N12-H23 -158°  0.04
3          C1-C2-N4-C5 179°; C2-N4-C5-O6 -122°; N4-C5-O6-C7 74°; C5-O6-C7-C8 5°; C10-C11-N12-H23 27°       0.69
4          C1-C2-N4-C5 168°; C2-N4-C5-O6 -89°; N4-C5-O6-C7 -70°; C5-O6-C7-C8 -9°; C10-C11-N12-H23 -27°     1.70
5          C1-C2-N4-C5 14°; C2-N4-C5-O6 72°; N4-C5-O6-C7 71°; C5-O6-C7-C8 8°; C10-C11-N12-H23 25°          2.86

### C1C[C@@H]2CCSCC[C@@H]3CCC[C@@]23C1

conformer  shape                    energy above the lowest (kcal/mol)
1          differs in other angles  0.00
2          differs in other angles  0.15
3          differs in other angles  1.20
4          differs in other angles  1.36
5          differs in other angles  3.18

### C1C[C@@H]2CCSCC[C@H]3CCCC23C1

conformer  shape                    energy above the lowest (kcal/mol)
1          differs in other angles  0.00
2          differs in other angles  1.32
3          differs in other angles  3.27
4          differs in other angles  5.72
5          differs in other angles  6.52

### CN(CO)C(=O)CS(C)(=O)=O

conformer  shape                                                                                                                       energy above the lowest (kcal/mol)
1          C1-N2-C3-O4 65°; N2-C3-O4-H17 73°; C1-N2-C5-O6 3°; N2-C5-C7-S8 97°; C5-C7-S8-C9 65°; hydrogen bond O4-H···O10 1.94 Å        0.00
2          C1-N2-C3-O4 91°; N2-C3-O4-H17 70°; C1-N2-C5-O6 -159°; N2-C5-C7-S8 -97°; C5-C7-S8-C9 -66°                                    2.98
3          C1-N2-C3-O4 -107°; N2-C3-O4-H17 -70°; C1-N2-C5-O6 176°; N2-C5-C7-S8 -91°; C5-C7-S8-C9 -62°; hydrogen bond O4-H···O6 2.24 Å  3.01
4          C1-N2-C3-O4 70°; N2-C3-O4-H17 78°; C1-N2-C5-O6 4°; N2-C5-C7-S8 75°; C5-C7-S8-C9 165°; hydrogen bond O4-H···O10 1.97 Å       4.12

### C[C@@H]1NC(=O)[C@H]1c1ccc(N)cc1

conformer  shape                                  energy above the lowest (kcal/mol)
1          C4-C6-C7-C8 27°; C9-C10-N11-H22 -156°  0.00
2          C4-C6-C7-C8 29°; C9-C10-N11-H22 27°    0.19